Electron affinities of radicals, calculated (isolated molecules, 298.15 K, ±0.03 eV)

| radical | anion | electron affinity (eV) |
| --- | --- | --- |
| COC(=O)[CH]Nc1cccc(-c2ccccc2)c1 | COC(=O)[CH-]Nc1cccc(-c2ccccc2)c1 | 1.411 |
| COC(=O)C[N]c1cccc(-c2ccccc2)c1 | COC(=O)C[N-]c1cccc(-c2ccccc2)c1 | 2.054 |